## Torsional profiles (computed, gas phase, the rest relaxed at each angle, atoms numbered as in the SMILES, hydrogens last, ±0.1 kcal/mol)

### N#C[C@@H](O)CCl

C2-C3-C5-Cl6 angle (degrees): relative energy (kcal/mol)
0: 6.8
30: 4.2
60: 1.4
90: 3.1
120: 5.4
150: 3.3
180: 2.0
210: 4.9
240: 5.9
270: 1.7
300: 0.0
330: 3.8

### C#CCc1cccnc1S(C)(=O)=O

C2-C3-C4-C5 angle (degrees): relative energy (kcal/mol)
0: 0.0
30: 0.7
60: 2.0
90: 2.7
120: 3.7
150: 7.2
180: 10.7
210: 7.2
240: 3.7
270: 2.7
300: 2.0
330: 0.7

### FC(F)(F)/C=C/CCl

F1-C2-C5-C6 angle (degrees): relative energy (kcal/mol)
0: 0.0
30: 0.8
60: 1.8
90: 0.8
120: 0.0
150: 0.7
180: 1.8
210: 0.7
240: 0.0
270: 0.8
300: 1.8
330: 0.8